**Computed reaction energies (gas phase, 298.15 K, from a machine-learned potential, ±0.9 kcal/mol)**

reaction: type | reaction enthalpy (kcal/mol)
CC=Cc1cccc(Cc2ccccc2)c1 + nitric acid, O[N+](=O)[O-] → CC=Cc1cc(Cc2ccccc2)cc([N+](=O)[O-])c1 + water, O: nitration of the aromatic ring with nitric acid | -31.0
CC=Cc1cccc(Cc2ccccc2)c1 + chlorine, ClCl → CC=Cc1cccc(C(Cl)c2ccccc2)c1 + hydrogen chloride, Cl: chlorination of a saturated carbon | -28.0
CC=Cc1cccc(Cc2ccccc2)c1 + hydrogen, [H][H] → CCCc1cccc(Cc2ccccc2)c1: hydrogenation of the C=C bond | -26.1
CC=Cc1cccc(Cc2ccccc2)c1 + hydrogen chloride, Cl → CC(Cl)Cc1cccc(Cc2ccccc2)c1: addition of hydrogen chloride to the C=C bond | -13.8
CC=Cc1cccc(Cc2ccccc2)c1 + 1,3-butadiene, C=CC=C → CC1CC=CCC1c1cccc(Cc2ccccc2)c1: Diels-Alder reaction with 1,3-butadiene | -37.3
CC=Cc1cccc(Cc2ccccc2)c1 + chlorine, ClCl → CC=Cc1cccc(Cc2ccccc2Cl)c1 + hydrogen chloride, Cl: chlorination of the aromatic ring | -29.9
CC=Cc1cccc(Cc2ccccc2)c1 + hydrogen chloride, Cl → CCC(Cl)c1cccc(Cc2ccccc2)c1: addition of hydrogen chloride to the C=C bond | -12.5
CC=Cc1cccc(Cc2ccccc2)c1 + chlorine, ClCl → CC=Cc1cccc(Cc2ccccc2)c1Cl + hydrogen chloride, Cl: chlorination of the aromatic ring | -29.3